Reaction thermochemistry, calculated (gas phase, 298.15 K, ±0.8 kcal/mol)

{"reaction": "C=Cc1cc2ccc(C=O)cc2o1 + 1,3-butadiene (C=CC=C) ⇌ O=Cc1ccc2cc(C3CC=CCC3)oc2c1", "reaction_enthalpy_kcal_per_mol": -37.2, "gibbs_energy_of_reaction_kcal_per_mol": -22.4}
{"reaction": "C=Cc1cc2ccc(C=O)cc2o1 + water (O) ⇌ O=Cc1ccc2cc(CCO)oc2c1", "reaction_enthalpy_kcal_per_mol": -6.2, "gibbs_energy_of_reaction_kcal_per_mol": 5.0}
{"reaction": "C=Cc1cc2ccc(CN)cc2o1 + methane (C) ⇌ ethylene (C=C) + Cc1cc2ccc(CN)cc2o1", "reaction_enthalpy_kcal_per_mol": 7.4, "gibbs_energy_of_reaction_kcal_per_mol": 6.1}
{"reaction": "C=Cc1cc2ccc(CN)cc2o1 + nitric acid (O[N+](=O)[O-]) ⇌ C=Cc1cc2cc([N+](=O)[O-])c(CN)cc2o1 + water (O)", "reaction_enthalpy_kcal_per_mol": -29.0, "gibbs_energy_of_reaction_kcal_per_mol": -27.0}
{"reaction": "C=Cc1cc2ccc(Cc3ccccc3)cc2o1 + hydrogen bromide (Br) ⇌ CC(Br)c1cc2ccc(Cc3ccccc3)cc2o1", "reaction_enthalpy_kcal_per_mol": -14.5, "gibbs_energy_of_reaction_kcal_per_mol": -3.6}
{"reaction": "C=Cc1cc2ccc(Cc3ccccc3)cc2o1 + bromine (BrBr) ⇌ BrCC(Br)c1cc2ccc(Cc3ccccc3)cc2o1", "reaction_enthalpy_kcal_per_mol": -24.5, "gibbs_energy_of_reaction_kcal_per_mol": -12.7}
{"reaction": "C=Cc1cc2ccc(N(C)C)cc2o1 + bromine (BrBr) ⇌ CN(C)c1ccc2cc(C(Br)CBr)oc2c1", "reaction_enthalpy_kcal_per_mol": -24.7, "gibbs_energy_of_reaction_kcal_per_mol": -13.2}
{"reaction": "C=Cc1cc2ccc(N(C)C)cc2o1 + chlorine (ClCl) ⇌ C=Cc1cc2c(Cl)cc(N(C)C)cc2o1 + hydrogen chloride (Cl)", "reaction_enthalpy_kcal_per_mol": -30.1, "gibbs_energy_of_reaction_kcal_per_mol": -29.6}
{"reaction": "C=Cc1cc2ccc(NC(C)=O)cc2o1 + methane (C) ⇌ ethylene (C=C) + CC(=O)Nc1ccc2cc(C)oc2c1", "reaction_enthalpy_kcal_per_mol": 7.4, "gibbs_energy_of_reaction_kcal_per_mol": 6.2}
{"reaction": "C=Cc1cc2ccc(NC(C)=O)cc2o1 + nitric acid (O[N+](=O)[O-]) ⇌ C=Cc1oc2cc(NC(C)=O)ccc2c1[N+](=O)[O-] + water (O)", "reaction_enthalpy_kcal_per_mol": -28.2, "gibbs_energy_of_reaction_kcal_per_mol": -26.6}
{"reaction": "C=Cc1cc2ccc(OC(C)=O)cc2o1 + nitric acid (O[N+](=O)[O-]) ⇌ C=Cc1oc2cc(OC(C)=O)ccc2c1[N+](=O)[O-] + water (O)", "reaction_enthalpy_kcal_per_mol": -27.4, "gibbs_energy_of_reaction_kcal_per_mol": -25.9}
{"reaction": "C=Cc1cc2ccc(OC(C)=O)cc2o1 + hydrogen bromide (Br) ⇌ CC(=O)Oc1ccc2cc(C(C)Br)oc2c1", "reaction_enthalpy_kcal_per_mol": -14.4, "gibbs_energy_of_reaction_kcal_per_mol": -3.6}
{"reaction": "C=Cc1cc2ccc(S(C)(=O)=O)cc2o1 + hydrogen bromide (Br) ⇌ CC(Br)c1cc2ccc(S(C)(=O)=O)cc2o1", "reaction_enthalpy_kcal_per_mol": -14.2, "gibbs_energy_of_reaction_kcal_per_mol": -3.4}
{"reaction": "C=Cc1cc2ccc(S(C)(=O)=O)cc2o1 + 1,3-butadiene (C=CC=C) ⇌ CS(=O)(=O)c1ccc2cc(C3CC=CCC3)oc2c1", "reaction_enthalpy_kcal_per_mol": -37.4, "gibbs_energy_of_reaction_kcal_per_mol": -22.5}
{"reaction": "C=Cc1cc2ccc(S)cc2o1 + hydrogen chloride (Cl) ⇌ CC(Cl)c1cc2ccc(S)cc2o1", "reaction_enthalpy_kcal_per_mol": -11.8, "gibbs_energy_of_reaction_kcal_per_mol": -1.2}
{"reaction": "C=Cc1cc2ccc(S)cc2o1 + chlorine (ClCl) ⇌ C=Cc1cc2cc(Cl)c(S)cc2o1 + hydrogen chloride (Cl)", "reaction_enthalpy_kcal_per_mol": -28.6, "gibbs_energy_of_reaction_kcal_per_mol": -27.9}
{"reaction": "C=Cc1cc2ccc([N+](=O)[O-])cc2o1 + 1,3-butadiene (C=CC=C) ⇌ O=[N+]([O-])c1ccc2cc(C3CC=CCC3)oc2c1", "reaction_enthalpy_kcal_per_mol": -37.5, "gibbs_energy_of_reaction_kcal_per_mol": -22.7}
{"reaction": "C=Cc1cc2ccc([N+](=O)[O-])cc2o1 + 3 hydrogen ([H][H]) ⇌ C=Cc1cc2ccc(N)cc2o1 + 2 water (O)", "reaction_enthalpy_kcal_per_mol": -108.4, "gibbs_energy_of_reaction_kcal_per_mol": -105.3}
{"reaction": "C=Cc1cc2ccccc2o1 + hydrogen bromide (Br) ⇌ CC(Br)c1cc2ccccc2o1", "reaction_enthalpy_kcal_per_mol": -14.4, "gibbs_energy_of_reaction_kcal_per_mol": -3.8}
{"reaction": "C=Cc1cc2ccccc2o1 + water (O) ⇌ OCCc1cc2ccccc2o1", "reaction_enthalpy_kcal_per_mol": -6.6, "gibbs_energy_of_reaction_kcal_per_mol": 4.3}
{"reaction": "C=Cc1ccc2cc(-c3ccccc3)oc2c1 + 1,3-butadiene (C=CC=C) ⇌ C1=CCC(c2ccc3cc(-c4ccccc4)oc3c2)CC1", "reaction_enthalpy_kcal_per_mol": -37.3, "gibbs_energy_of_reaction_kcal_per_mol": -22.1}
{"reaction": "C=Cc1ccc2cc(-c3ccccc3)oc2c1 + methane (C) ⇌ ethylene (C=C) + Cc1ccc2cc(-c3ccccc3)oc2c1", "reaction_enthalpy_kcal_per_mol": 7.2, "gibbs_energy_of_reaction_kcal_per_mol": 5.7}
{"reaction": "C=Cc1ccc2cc(C(=O)OC)oc2c1 + chlorine (ClCl) ⇌ C=Cc1ccc2c(Cl)c(C(=O)OC)oc2c1 + hydrogen chloride (Cl)", "reaction_enthalpy_kcal_per_mol": -24.8, "gibbs_energy_of_reaction_kcal_per_mol": -24.3}
{"reaction": "C=Cc1ccc2cc(C(=O)OC)oc2c1 + methane (C) ⇌ ethylene (C=C) + COC(=O)c1cc2ccc(C)cc2o1", "reaction_enthalpy_kcal_per_mol": 7.0, "gibbs_energy_of_reaction_kcal_per_mol": 5.5}